Relaxed molecules, computed positions (Å). Atoms in no particular order

28
C12H12FNO2
H 1.248 0.199 1.736
C -0.641 -1.045 -0.350
H -0.622 2.299 -0.545
H 2.486 -0.537 -2.549
C -0.020 -2.135 -0.948
C 0.474 0.719 2.296
H 1.329 -3.322 -3.404
C 1.757 -3.158 -2.414
C -0.112 1.860 1.490
C -0.139 0.240 -0.539
C -2.226 1.394 0.420
C -1.281 2.444 2.272
H -1.518 -1.200 0.261
H -3.353 2.270 1.971
H 1.609 -4.067 -1.835
H 1.386 1.399 -1.507
H 0.866 1.089 3.241
N -2.434 2.094 1.600
C 1.113 -1.977 -1.745
C 1.610 -0.688 -1.932
O -1.227 3.062 3.304
F -0.530 -0.197 2.584
C -0.730 1.448 0.134
O -3.096 0.907 -0.251
H 2.827 -3.001 -2.540
C 0.989 0.405 -1.341
H 0.661 2.621 1.380
H -0.423 -3.127 -0.789

Bonds of each atom but hydrogen, with their lengths:
C2: C5 1.390, C10 1.392, H13 1.080
C5: C2 1.390, C19 1.394, H28 1.082
C6: H1 1.088, C9 1.515, H17 1.088, F22 1.389
C8: H7 1.091, H15 1.088, C19 1.502, H25 1.089
C9: C6 1.515, C12 1.523, C23 1.546, H27 1.090
C10: C2 1.392, C23 1.504, C26 1.394
C11: N18 1.388, C23 1.524, O24 1.202
C12: C9 1.523, N18 1.380, O21 1.204
N18: C11 1.388, C12 1.380, H14 1.007
C19: C5 1.394, C8 1.502, C20 1.394
C20: H4 1.082, C19 1.394, C26 1.389
O21: C12 1.204
F22: C6 1.389
C23: H3 1.094, C9 1.546, C10 1.504, C11 1.524
O24: C11 1.202
C26: C10 1.394, H16 1.083, C20 1.389

Double bonds: C11=O24, C12=O21
Aromatic bonds: C2:C5, C2:C10, C5:C19, C10:C26, C19:C20, C20:C26

SMILES: Cc1ccc([C@H]2C(=O)NC(=O)[C@H]2CF)cc1

Atoms in the order of the SMILES: C8, C19, C20, C26, C10, C23, C11, O24, N18, C12, O21, C9, C6, F22, C2, C5


20
C6H12O2
C 1.379 0.350 0.169
H -2.471 0.535 -0.600
H 1.667 0.567 -0.863
H -1.314 -1.677 -0.562
C -0.740 -0.752 -0.594
H -0.522 1.987 -1.054
H 0.350 1.317 1.789
H 0.539 -3.444 -1.063
C 0.569 1.513 0.736
H -1.854 0.169 1.000
C -1.554 0.407 -0.025
O 0.758 -3.202 -0.157
C 0.554 -0.923 0.183
H 0.332 -1.210 1.216
H -0.486 -0.549 -1.639
H 2.295 0.196 0.739
C -0.741 1.697 -0.022
H -1.321 2.509 0.419
H 1.162 2.428 0.703
O 1.403 -1.919 -0.380

Bonds of each atom but hydrogen, with their lengths:
C1: H3 1.093, C9 1.526, C13 1.517, H16 1.090
C5: H4 1.089, C11 1.526, C13 1.519, H15 1.094
C9: C1 1.526, H7 1.093, C17 1.525, H19 1.091
C11: H2 1.090, C5 1.526, H10 1.094, C17 1.525
O12: H8 0.963, O20 1.453
C13: C1 1.517, C5 1.519, H14 1.095, O20 1.425
C17: H6 1.094, C9 1.525, C11 1.525, H18 1.091
O20: O12 1.453, C13 1.425

SMILES: OOC1CCCCC1

Atoms in the order of the SMILES: O12, O20, C13, C1, C9, C17, C11, C5


22
C7H11NO3
H -0.834 0.132 5.358
C -0.905 0.538 -2.804
H -1.885 0.114 -3.014
H -1.012 1.615 -2.690
H -0.252 0.341 -3.667
C 0.259 0.406 1.220
H 1.443 -0.327 2.804
H 0.380 -1.792 -2.502
H 1.713 0.202 -1.913
H -0.696 0.811 0.921
C 0.497 0.095 2.497
H -1.283 -1.895 -1.880
O -0.109 -0.053 4.747
C -0.540 0.326 3.527
H 0.078 -1.911 -0.758
N -0.386 -0.037 -1.575
O 2.415 -0.213 0.455
H 0.834 1.619 -1.304
C 0.907 0.529 -1.244
C 1.304 0.190 0.178
C -0.294 -1.483 -1.688
O -1.634 0.790 3.334

Bonds of each atom but hydrogen, with their lengths:
C2: H3 1.088, H4 1.088, H5 1.100, N16 1.453
C6: H10 1.080, C11 1.336, C20 1.491
C11: C6 1.336, H7 1.080, C14 1.480
O13: H1 0.966, C14 1.348
C14: C11 1.480, O13 1.348, O22 1.204
N16: C2 1.453, C19 1.450, C21 1.453
O17: C20 1.214
C19: H9 1.097, N16 1.450, H18 1.094, C20 1.515
C20: C6 1.491, O17 1.214, C19 1.515
C21: H8 1.101, H12 1.088, H15 1.089, N16 1.453
O22: C14 1.204

Double bonds: C6=C11, C14=O22, O17=C20

SMILES: CN(C)CC(=O)/C=C/C(=O)O

Atoms in the order of the SMILES: C21, N16, C2, C19, C20, O17, C6, C11, C14, O22, O13


25
C8H13NO2Si
H -1.574 1.109 2.022
Si -1.557 1.222 -0.456
C 1.627 -1.536 -0.090
H -0.184 -0.613 -1.674
H 4.053 -2.489 -0.060
O 1.757 -2.133 -1.127
H -0.296 3.041 -1.570
H -3.322 0.037 -1.728
N 4.799 -3.069 2.949
H -3.412 -0.362 -0.012
H -2.033 3.349 -1.624
O 2.417 -1.766 0.990
C 3.396 -2.775 0.759
H -1.310 2.180 -2.727
C -0.256 -0.098 -0.717
H -4.025 1.187 -0.592
C 4.169 -2.925 1.992
C 0.633 -0.482 0.208
H 0.672 -0.054 1.201
H -0.419 2.319 1.457
C -3.234 0.446 -0.721
H -2.143 2.673 1.448
C -1.271 2.573 -1.709
H 2.919 -3.718 0.501
C -1.405 1.888 1.279

Bonds of each atom but hydrogen, with their lengths:
Si2: C15 1.872, C21 1.867, C23 1.865, C25 1.865
C3: O6 1.204, O12 1.358, C18 1.479
O6: C3 1.204
N9: C17 1.155
O12: C3 1.358, C13 1.425
C13: H5 1.088, O12 1.425, C17 1.463, H24 1.088
C15: Si2 1.872, H4 1.089, C18 1.339
C17: N9 1.155, C13 1.463
C18: C3 1.479, C15 1.339, H19 1.082
C21: Si2 1.867, H8 1.090, H10 1.090, H16 1.092
C23: Si2 1.865, H7 1.090, H11 1.091, H14 1.092
C25: H1 1.090, Si2 1.865, H20 1.091, H22 1.091

Double bonds: C3=O6, C15=C18
Triple bond: N9#C17

SMILES: C[Si](C)(C)/C=C/C(=O)OCC#N

Atoms in the order of the SMILES: C21, Si2, C23, C25, C15, C18, C3, O6, O12, C13, C17, N9


26
C12H11F3
F 1.449 -0.833 3.559
H 0.905 2.934 2.454
C -1.417 -1.397 -1.525
C 0.734 -0.326 -1.503
C 0.912 0.968 1.417
H 1.030 2.622 -0.056
F -0.504 -0.476 -4.886
H -2.348 -1.589 -3.467
C -0.316 -0.928 -0.802
H -0.580 1.773 -0.012
H 1.609 0.010 -0.967
F -0.584 -0.091 3.796
C 0.260 2.204 1.991
C -0.285 -1.133 0.651
C 0.255 -0.350 1.599
C -0.444 -0.624 -3.554
H 1.991 0.949 1.502
C -1.497 -1.239 -2.902
C 0.336 2.015 0.506
H -0.164 -1.890 3.069
C 0.206 -0.868 3.003
H -0.703 2.079 2.459
H 1.485 0.286 -3.434
H -0.778 -2.040 0.988
H -2.227 -1.885 -0.999
C 0.676 -0.170 -2.882

Bonds of each atom but hydrogen, with their lengths:
F1: C21 1.362
C3: C9 1.398, C18 1.388, H25 1.082
C4: C9 1.399, H11 1.080, C26 1.389
C5: C13 1.511, C15 1.484, H17 1.083, C19 1.503
F7: C16 1.342
C9: C3 1.398, C4 1.399, C14 1.468
F12: C21 1.363
C13: H2 1.079, C5 1.511, C19 1.499, H22 1.078
C14: C9 1.468, C15 1.343, H24 1.086
C15: C5 1.484, C14 1.343, C21 1.497
C16: F7 1.342, C18 1.383, C26 1.383
C18: C3 1.388, H8 1.080, C16 1.383
C19: C5 1.503, H6 1.080, H10 1.080, C13 1.499
C21: F1 1.362, F12 1.363, C15 1.497, H20 1.089
C26: C4 1.389, C16 1.383, H23 1.080

Double bond: C14=C15
Aromatic bonds: C3:C9, C3:C18, C4:C9, C4:C26, C16:C18, C16:C26

SMILES: Fc1ccc(/C=C(/C(F)F)C2CC2)cc1

Atoms in the order of the SMILES: F7, C16, C18, C3, C9, C14, C15, C21, F12, F1, C5, C19, C13, C4, C26


27
C8H14N2O3
C -0.595 -0.349 -0.148
H -0.810 2.915 -2.688
C -0.289 2.070 -2.235
H -0.216 -1.284 4.006
H -1.688 -3.341 1.687
H 2.036 -1.877 1.212
H -0.117 -2.391 -0.011
H 1.172 -0.673 2.945
H 1.984 -1.362 -0.335
H -0.667 1.171 -2.723
H -1.616 1.976 -0.562
N 1.584 -1.225 0.584
O 1.415 2.162 -3.871
H 2.366 2.277 -3.979
O -1.701 -0.519 -0.642
C -1.762 -2.305 2.022
C -0.425 -1.634 1.946
N 0.044 0.834 -0.136
C 1.174 2.213 -2.546
H -2.144 -2.295 3.040
H 0.984 0.853 0.225
C 0.150 -1.491 0.553
H -0.128 2.886 -0.250
C -0.544 2.008 -0.739
C 0.219 -1.175 3.022
H -2.474 -1.809 1.362
O 2.052 2.365 -1.736

Bonds of each atom but hydrogen, with their lengths:
C1: O15 1.223, N18 1.345, C22 1.533
C3: H2 1.091, H10 1.091, C19 1.503, C24 1.519
N12: H6 1.012, H9 1.012, C22 1.459
O13: H14 0.964, C19 1.348
O15: C1 1.223
C16: H5 1.091, C17 1.498, H20 1.087, H26 1.090
C17: C16 1.498, C22 1.514, C25 1.335
N18: C1 1.345, H21 1.007, C24 1.445
C19: C3 1.503, O13 1.348, O27 1.204
C22: C1 1.533, H7 1.095, N12 1.459, C17 1.514
C24: C3 1.519, H11 1.087, N18 1.445, H23 1.088
C25: H4 1.081, H8 1.080, C17 1.335
O27: C19 1.204

Double bonds: C1=O15, C17=C25, C19=O27

SMILES: C=C(C)[C@H](N)C(=O)NCCC(=O)O

Atoms in the order of the SMILES: C25, C17, C16, C22, N12, C1, O15, N18, C24, C3, C19, O27, O13


17
C6H9ClO
O 0.553 0.169 -2.374
C 0.030 -0.103 0.831
H 1.391 -1.525 1.693
H -1.882 0.213 -1.568
H -0.230 2.013 0.104
H 1.667 1.444 -1.297
H -0.658 -1.659 -0.543
H -1.752 -1.489 0.848
H -0.292 0.284 1.797
Cl 2.594 0.484 1.516
C -1.596 0.311 -0.525
H 1.756 -1.111 0.010
C -0.236 0.988 -0.262
H -2.391 0.796 0.038
C 1.393 -0.723 0.959
C -1.078 -0.960 0.179
C 0.732 0.869 -1.404

Bonds of each atom but hydrogen, with their lengths:
O1: C17 1.210
C2: H9 1.089, C13 1.567, C15 1.503, C16 1.545
Cl10: C15 1.792
C11: H4 1.086, C13 1.542, H14 1.088, C16 1.543
C13: C2 1.567, H5 1.088, C11 1.542, C17 1.502
C15: C2 1.503, H3 1.087, Cl10 1.792, H12 1.088
C16: C2 1.545, H7 1.089, H8 1.087, C11 1.543
C17: O1 1.210, H6 1.103, C13 1.502

Double bond: O1=C17

SMILES: O=C[C@H]1CC[C@H]1CCl

Atoms in the order of the SMILES: O1, C17, C13, C11, C16, C2, C15, Cl10


16
C6H7NO2
C 2.019 -0.310 -1.065
H -3.020 1.352 -0.363
H -1.378 0.817 -0.576
N -2.157 1.016 0.022
H 2.984 0.165 -0.949
C -2.078 0.850 1.360
C -0.743 0.337 1.902
C 1.078 -0.103 0.010
H 1.140 -2.212 -1.732
H -0.965 -0.569 2.464
C 0.282 0.083 0.897
O -2.992 1.083 2.125
O 1.480 -0.222 -2.391
H 2.823 -1.869 -2.400
H -0.398 1.077 2.622
C 1.926 -1.494 -1.924

Bonds of each atom but hydrogen, with their lengths:
C1: H5 1.082, C8 1.444, O13 1.434, C16 1.466
N4: H2 1.003, H3 1.002, C6 1.351
C6: N4 1.351, C7 1.529, O12 1.214
C7: C6 1.529, H10 1.089, C11 1.458, H15 1.089
C8: C1 1.444, C11 1.206
C11: C7 1.458, C8 1.206
O12: C6 1.214
O13: C1 1.434, C16 1.427
C16: C1 1.466, H9 1.082, O13 1.427, H14 1.083

Double bond: C6=O12
Triple bond: C8#C11

SMILES: NC(=O)CC#C[C@H]1CO1

Atoms in the order of the SMILES: N4, C6, O12, C7, C11, C8, C1, C16, O13